## Bond dissociation enthalpies, computed (gas phase, 298.15 K, ±0.02 eV)

### FC1CCCC2OCC12

| bond | radicals formed | bond dissociation enthalpy (eV) |
| --- | --- | --- |
| C-F | [F] + [CH]1CCCC2OCC12 | 4.852 |
| C-H | FC1CCCC2OC[C]12 + [H] | 4.425 |
| C-H | FC1C[CH]CC2OCC12 + [H] | 4.297 |
| C-H | FC1[CH]CCC2OCC12 + [H] | 4.219 |
| C-H | FC1CC[CH]C2OCC12 + [H] | 4.201 |
| C-H | FC1CCCC2O[CH]C12 + [H] | 4.182 |
| C-H | F[C]1CCCC2OCC12 + [H] | 4.174 |
| C-H | FC1CCC[C]2OCC21 + [H] | 4.099 |

### FC1CCCCCC1

| bond | radicals formed | bond dissociation enthalpy (eV) |
| --- | --- | --- |
| C-F | [F] + [CH]1CCCCCC1 | 4.892 |
| C-H | FC1[CH]CCCCC1 + [H] | 4.220 |
| C-H | FC1CC[CH]CCC1 + [H] | 4.169 |
| C-H | F[C]1CCCCCC1 + [H] | 4.162 |
| C-H | FC1C[CH]CCCC1 + [H] | 4.152 |

### FC1CCCNC1

| bond | radicals formed | bond dissociation enthalpy (eV) |
| --- | --- | --- |
| C-F | [F] + [CH]1CCCNC1 | 5.035 |
| C-H | FC1C[CH]CNC1 + [H] | 4.329 |
| C-H | FC1[CH]CCNC1 + [H] | 4.327 |
| C-H | F[C]1CCCNC1 + [H] | 4.318 |
| N-H | FC1CCC[N]C1 + [H] | 4.173 |
| C-H | FC1CC[CH]NC1 + [H] | 4.010 |
| C-H | FC1[CH]NCCC1 + [H] | 3.940 |

### FC1CCCSC1

| bond | radicals formed | bond dissociation enthalpy (eV) |
| --- | --- | --- |
| C-F | [F] + [CH]1CCCSC1 | 4.957 |
| C-H | FC1[CH]CCSC1 + [H] | 4.355 |
| C-H | F[C]1CCCSC1 + [H] | 4.276 |
| C-H | FC1C[CH]CSC1 + [H] | 4.262 |
| C-H | FC1[CH]SCCC1 + [H] | 4.114 |
| C-H | FC1CC[CH]SC1 + [H] | 4.068 |

### FC1CCCSCC1

| bond | radicals formed | bond dissociation enthalpy (eV) |
| --- | --- | --- |
| C-F | [F] + [CH]1CCCSCC1 | 4.879 |
| C-H | FC1[CH]CSCCC1 + [H] | 4.235 |
| C-H | FC1[CH]CCSCC1 + [H] | 4.232 |
| C-H | FC1C[CH]CSCC1 + [H] | 4.183 |
| C-H | F[C]1CCCSCC1 + [H] | 4.165 |
| C-H | FC1CC[CH]SCC1 + [H] | 4.081 |
| C-H | FC1C[CH]SCCC1 + [H] | 3.952 |

### FC1CCSCC1

| bond | radicals formed | bond dissociation enthalpy (eV) |
| --- | --- | --- |
| C-F | [F] + [CH]1CCSCC1 | 4.996 |
| C-H | FC1[CH]CSCC1 + [H] | 4.317 |
| C-H | F[C]1CCSCC1 + [H] | 4.264 |
| C-H | FC1C[CH]SCC1 + [H] | 4.053 |